Electron affinities of radicals, calculated (isolated molecules, 298.15 K, ±1.9 kJ/mol)

radical: anion; electron affinity (kJ/mol)
CN1CC(CC[O])C1: CN1CC(CC[O-])C1; 193
[CH2]C(=O)OC=CCO: [CH2-]C(=O)OC=CCO; 225
CC(=O)OC=CC[O]: CC(=O)OC=CC[O-]; 208
[NH]C(O)C(=O)OCF: [NH-]C(O)C(=O)OCF; 194
N[C](O)C(=O)OCF: N[C-](O)C(=O)OCF; 109
NC([O])C(=O)OCF: NC([O-])C(=O)OCF; 276